Computed bond lengths and angles (gas phase, atoms numbered as in the SMILES, hydrogens last)

CN[C@]1(CCO)[C@H](F)CC[C@H]2CCNC[C@H]21

| bond | length (Å) |
| --- | --- |
| C1-N2 | 1.455 |
| N2-C3 | 1.468 |
| C3-C4 | 1.543 |
| C4-C5 | 1.517 |
| C5-O6 | 1.426 |
| C3-C7 | 1.531 |
| C7-F8 | 1.406 |
| C7-C9 | 1.510 |
| C9-C10 | 1.523 |
| C10-C11 | 1.528 |
| C11-C12 | 1.530 |
| C12-C13 | 1.520 |
| C13-N14 | 1.457 |
| N14-C15 | 1.459 |
| C15-C16 | 1.531 |
| C16-C3 | 1.551 |
| C16-C11 | 1.538 |
| C1-H17 | 1.089 |
| C1-H18 | 1.088 |
| C1-H19 | 1.096 |
| N2-H20 | 1.011 |
| C4-H21 | 1.093 |
| C4-H22 | 1.091 |
| C5-H23 | 1.094 |
| C5-H24 | 1.089 |
| O6-H25 | 0.958 |
| C7-H26 | 1.092 |
| C9-H27 | 1.090 |
| C9-H28 | 1.090 |
| C10-H29 | 1.092 |
| C10-H30 | 1.093 |
| C11-H31 | 1.092 |
| C12-H32 | 1.092 |
| C12-H33 | 1.092 |
| C13-H34 | 1.090 |
| C13-H35 | 1.100 |
| N14-H36 | 1.010 |
| C15-H37 | 1.101 |
| C15-H38 | 1.088 |
| C16-H39 | 1.093 |

| angle | value (degrees) |
| --- | --- |
| C1-N2-C3 | 116.6 |
| N2-C3-C4 | 113.5 |
| N2-C3-C7 | 106.2 |
| N2-C3-C16 | 108.1 |
| C4-C3-C7 | 110.8 |
| C4-C3-C16 | 109.4 |
| C7-C3-C16 | 108.7 |
| C3-C4-C5 | 116.8 |
| C4-C5-O6 | 106.2 |
| C3-C7-F8 | 108.8 |
| C3-C7-C9 | 114.0 |
| F8-C7-C9 | 107.8 |
| C7-C9-C10 | 110.4 |
| C9-C10-C11 | 110.9 |

CN[C@]1(CN)C[C@](O)(C#N)S[C@H]1S(=O)(=O)c1cc(NO)ncn1

| bond | length (Å) |
| --- | --- |
| C1-N2 | 1.461 |
| N2-C3 | 1.460 |
| C3-C4 | 1.535 |
| C4-N5 | 1.458 |
| C3-C6 | 1.527 |
| C6-C7 | 1.551 |
| C7-O8 | 1.394 |
| C7-C9 | 1.471 |
| C9#N10 | 1.156 |
| C7-S11 | 1.860 |
| S11-C12 | 1.793 |
| C12-S13 | 1.801 |
| S13=O14 | 1.443 |
| S13=O15 | 1.433 |
| S13-C16 | 1.787 |
| C16:C17 | 1.374 |
| C17:C18 | 1.400 |
| C18-N19 | 1.377 |
| N19-O20 | 1.404 |
| C18:N21 | 1.333 |
| N21:C22 | 1.330 |
| C22:N23 | 1.331 |
| C12-C3 | 1.559 |
| N23:C16 | 1.332 |
| C1-H24 | 1.097 |
| C1-H25 | 1.084 |
| C1-H26 | 1.088 |
| N2-H27 | 1.012 |
| C4-H28 | 1.095 |
| C4-H29 | 1.089 |
| N5-H30 | 1.009 |
| N5-H31 | 1.011 |
| C6-H32 | 1.089 |
| C6-H33 | 1.088 |
| O8-H34 | 0.969 |
| C12-H35 | 1.089 |
| C17-H36 | 1.077 |
| N19-H37 | 1.011 |
| O20-H38 | 0.961 |
| C22-H39 | 1.081 |

| angle | value (degrees) |
| --- | --- |
| C1-N2-C3 | 118.8 |
| N2-C3-C4 | 110.6 |
| N2-C3-C6 | 107.1 |
| N2-C3-C12 | 110.9 |
| C4-C3-C6 | 109.6 |
| C4-C3-C12 | 113.4 |
| C6-C3-C12 | 105.0 |
| C3-C4-N5 | 113.0 |
| C3-C6-C7 | 111.5 |
| C6-C7-O8 | 112.8 |
| C6-C7-C9 | 111.6 |
| C6-C7-S11 | 106.5 |
| O8-C7-C9 | 106.8 |
| O8-C7-S11 | 112.7 |

CN[C@]1(CN)C[C@](O)(C#N)S[C@@H]1S(=O)(=O)c1cc(NO)ncn1

| bond | length (Å) |
| --- | --- |
| C1-N2 | 1.454 |
| N2-C3 | 1.455 |
| C3-C4 | 1.541 |
| C4-N5 | 1.457 |
| C3-C6 | 1.533 |
| C6-C7 | 1.526 |
| C7-O8 | 1.409 |
| C7-C9 | 1.474 |
| C9#N10 | 1.157 |
| C7-S11 | 1.843 |
| S11-C12 | 1.802 |
| C12-S13 | 1.812 |
| S13=O14 | 1.433 |
| S13=O15 | 1.431 |
| S13-C16 | 1.790 |
| C16:C17 | 1.367 |
| C17:C18 | 1.408 |
| C18-N19 | 1.361 |
| N19-O20 | 1.401 |
| C18:N21 | 1.333 |
| N21:C22 | 1.337 |
| C22:N23 | 1.322 |
| C12-C3 | 1.540 |
| N23:C16 | 1.343 |
| C1-H24 | 1.097 |
| C1-H25 | 1.089 |
| C1-H26 | 1.087 |
| N2-H27 | 1.012 |
| C4-H28 | 1.088 |
| C4-H29 | 1.095 |
| N5-H30 | 1.009 |
| N5-H31 | 1.011 |
| C6-H32 | 1.088 |
| C6-H33 | 1.089 |
| O8-H34 | 0.962 |
| C12-H35 | 1.090 |
| C17-H36 | 1.080 |
| N19-H37 | 1.008 |
| O20-H38 | 0.975 |
| C22-H39 | 1.081 |

| angle | value (degrees) |
| --- | --- |
| C1-N2-C3 | 115.9 |
| N2-C3-C4 | 113.2 |
| N2-C3-C6 | 109.5 |
| N2-C3-C12 | 108.8 |
| C4-C3-C6 | 111.6 |
| C4-C3-C12 | 108.1 |
| C6-C3-C12 | 105.3 |
| C3-C4-N5 | 109.7 |
| C3-C6-C7 | 109.1 |
| C6-C7-O8 | 108.3 |
| C6-C7-C9 | 112.3 |
| C6-C7-S11 | 106.3 |
| O8-C7-C9 | 109.6 |
| O8-C7-S11 | 112.1 |

CN[C@]1(CN)CCCNC1

| bond | length (Å) |
| --- | --- |
| C1-N2 | 1.457 |
| N2-C3 | 1.466 |
| C3-C4 | 1.538 |
| C4-N5 | 1.456 |
| C3-C6 | 1.530 |
| C6-C7 | 1.525 |
| C7-C8 | 1.520 |
| C8-N9 | 1.456 |
| N9-C10 | 1.457 |
| C10-C3 | 1.536 |
| C1-H11 | 1.088 |
| C1-H12 | 1.088 |
| C1-H13 | 1.095 |
| N2-H14 | 1.011 |
| C4-H15 | 1.092 |
| C4-H16 | 1.087 |
| N5-H17 | 1.014 |
| N5-H18 | 1.011 |
| C6-H19 | 1.090 |
| C6-H20 | 1.096 |
| C7-H21 | 1.091 |
| C7-H22 | 1.091 |
| C8-H23 | 1.090 |
| C8-H24 | 1.102 |
| N9-H25 | 1.010 |
| C10-H26 | 1.091 |
| C10-H27 | 1.104 |

| angle | value (degrees) |
| --- | --- |
| C1-N2-C3 | 117.1 |
| N2-C3-C4 | 108.2 |
| N2-C3-C6 | 106.4 |
| N2-C3-C10 | 112.8 |
| C4-C3-C6 | 111.8 |
| C4-C3-C10 | 109.5 |
| C6-C3-C10 | 108.2 |
| C3-C4-N5 | 115.5 |
| C3-C6-C7 | 112.9 |
| C6-C7-C8 | 110.3 |
| C7-C8-N9 | 108.9 |
| C8-N9-C10 | 111.5 |
| N9-C10-C3 | 110.7 |

CN[C@]1(CNC(=O)C2CCCCCC2)CNC[C@@H]2OCC[C@]21CN

| bond | length (Å) |
| --- | --- |
| C1-N2 | 1.456 |
| N2-C3 | 1.469 |
| C3-C4 | 1.547 |
| C4-N5 | 1.450 |
| N5-C6 | 1.356 |
| C6=O7 | 1.225 |
| C6-C8 | 1.518 |
| C8-C9 | 1.541 |
| C9-C10 | 1.530 |
| C10-C11 | 1.528 |
| C11-C12 | 1.525 |
| C12-C13 | 1.528 |
| C13-C14 | 1.530 |
| C3-C15 | 1.551 |
| C15-N16 | 1.456 |
| N16-C17 | 1.463 |
| C17-C18 | 1.508 |
| C18-O19 | 1.415 |
| O19-C20 | 1.437 |
| C20-C21 | 1.549 |
| C21-C22 | 1.541 |
| C22-C23 | 1.546 |
| C23-N24 | 1.464 |
| C22-C3 | 1.562 |
| C14-C8 | 1.531 |
| C22-C18 | 1.536 |
| C1-H25 | 1.089 |
| C1-H26 | 1.096 |
| C1-H27 | 1.088 |
| N2-H28 | 1.011 |
| C4-H29 | 1.086 |
| C4-H30 | 1.090 |
| N5-H31 | 1.003 |
| C8-H32 | 1.095 |
| C9-H33 | 1.093 |
| C9-H34 | 1.093 |
| C10-H35 | 1.092 |
| C10-H36 | 1.091 |
| C11-H37 | 1.092 |
| C11-H38 | 1.095 |
| C12-H39 | 1.094 |
| C12-H40 | 1.092 |
| C13-H41 | 1.091 |
| C13-H42 | 1.095 |
| C14-H43 | 1.092 |
| C14-H44 | 1.091 |
| C15-H45 | 1.089 |
| C15-H46 | 1.090 |
| N16-H47 | 1.014 |
| C17-H48 | 1.089 |
| C17-H49 | 1.091 |
| C18-H50 | 1.098 |
| C20-H51 | 1.093 |
| C20-H52 | 1.085 |
| C21-H53 | 1.088 |
| C21-H54 | 1.087 |
| C23-H55 | 1.092 |
| C23-H56 | 1.087 |
| N24-H57 | 1.011 |
| N24-H58 | 1.011 |

| angle | value (degrees) |
| --- | --- |
| C1-N2-C3 | 120.1 |
| N2-C3-C4 | 110.3 |
| N2-C3-C15 | 109.4 |
| N2-C3-C22 | 109.4 |
| C4-C3-C15 | 110.7 |
| C4-C3-C22 | 110.4 |
| C15-C3-C22 | 106.6 |
| C3-C4-N5 | 114.6 |
| C4-N5-C6 | 122.2 |
| N5-C6-O7 | 122.0 |
| N5-C6-C8 | 115.6 |
| O7-C6-C8 | 122.4 |
| C6-C8-C9 | 108.5 |
| C6-C8-C14 | 109.3 |

CN[C@]1(CNc2nc[nH]n2)[C@H]([C@H](O)OC)SS[C@]1(CO)[N+](=O)[O-]

| bond | length (Å) |
| --- | --- |
| C1-N2 | 1.463 |
| N2-C3 | 1.454 |
| C3-C4 | 1.533 |
| C4-N5 | 1.446 |
| N5-C6 | 1.367 |
| C6:N7 | 1.365 |
| N7:C8 | 1.321 |
| C8:N9 | 1.335 |
| N9:N10 | 1.362 |
| C3-C11 | 1.580 |
| C11-C12 | 1.533 |
| C12-O13 | 1.405 |
| C12-O14 | 1.398 |
| O14-C15 | 1.422 |
| C11-S16 | 1.832 |
| S16-S17 | 2.049 |
| S17-C18 | 1.818 |
| C18-C19 | 1.532 |
| C19-O20 | 1.409 |
| C18-N21 | 1.518 |
| N21=O22 | 1.218 |
| N21-O23 | 1.223 |
| C18-C3 | 1.593 |
| N10:C6 | 1.327 |
| C1-H24 | 1.086 |
| C1-H25 | 1.088 |
| C1-H26 | 1.092 |
| N2-H27 | 1.013 |
| C4-H28 | 1.094 |
| C4-H29 | 1.091 |
| N5-H30 | 1.012 |
| C8-H31 | 1.076 |
| N9-H32 | 1.002 |
| C11-H33 | 1.094 |
| C12-H34 | 1.089 |
| O13-H35 | 0.962 |
| C15-H36 | 1.091 |
| C15-H37 | 1.090 |
| C15-H38 | 1.086 |
| C19-H39 | 1.087 |
| C19-H40 | 1.088 |
| O20-H41 | 0.960 |

| angle | value (degrees) |
| --- | --- |
| C1-N2-C3 | 119.8 |
| N2-C3-C4 | 112.0 |
| N2-C3-C11 | 108.5 |
| N2-C3-C18 | 111.2 |
| C4-C3-C11 | 109.7 |
| C4-C3-C18 | 108.6 |
| C11-C3-C18 | 106.8 |
| C3-C4-N5 | 112.2 |
| C4-N5-C6 | 117.3 |
| N5-C6-N7 | 122.0 |
| N5-C6-N10 | 122.7 |
| N7-C6-N10 | 115.3 |
| C6-N7-C8 | 102.4 |
| N7-C8-N9 | 110.4 |